Computed conformers (gas phase, atoms numbered as in the SMILES, hydrogens last, from a machine-learned potential, ±0.4 kJ/mol)

CCOC[Si@@](C)(CNC)[C@@]1(Cl)CCC[C@@H]2N[C@H](Cl)N[C@]21Cl

conformer,shape,relative energy (kJ/mol)
1,C1-C2-O3-C4 -177°; C2-O3-C4-Si5 180°; O3-C4-Si5-C6 61°; C4-Si5-C7-N8 -157°; Si5-C7-N8-C9 -179°,0.00
2,C1-C2-O3-C4 77°; C2-O3-C4-Si5 180°; O3-C4-Si5-C6 -170°; C4-Si5-C7-N8 -37°; Si5-C7-N8-C9 -174°,2.93
3,C1-C2-O3-C4 177°; C2-O3-C4-Si5 -174°; O3-C4-Si5-C6 173°; C4-Si5-C7-N8 -47°; Si5-C7-N8-C9 -173°; hydrogen bond N19-H···O3 1.99 Å,4.90
4,C1-C2-O3-C4 179°; C2-O3-C4-Si5 -92°; O3-C4-Si5-C6 -99°; C4-Si5-C7-N8 -63°; Si5-C7-N8-C9 176°; hydrogen bond N8-H···O3 2.23 Å,8.54
5,C1-C2-O3-C4 83°; C2-O3-C4-Si5 91°; O3-C4-Si5-C6 -126°; C4-Si5-C7-N8 55°; Si5-C7-N8-C9 -167°; hydrogen bond N8-H···O3 2.25 Å,10.02

CCOC[Si@@](C)(CS)[C@@H]1C[C@]1(Cl)Br

conformer,shape,relative energy (kJ/mol)
1,C1-C2-O3-C4 -180°; C2-O3-C4-Si5 178°; O3-C4-Si5-C6 -73°; C4-Si5-C7-S8 43°; Si5-C7-S8-H26 -58°,0.00
2,C1-C2-O3-C4 -179°; C2-O3-C4-Si5 -178°; O3-C4-Si5-C6 60°; C4-Si5-C7-S8 -178°; Si5-C7-S8-H26 58°,1.83
3,C1-C2-O3-C4 -180°; C2-O3-C4-Si5 -177°; O3-C4-Si5-C6 67°; C4-Si5-C7-S8 -59°; Si5-C7-S8-H26 177°,2.17
4,C1-C2-O3-C4 -179°; C2-O3-C4-Si5 -177°; O3-C4-Si5-C6 65°; C4-Si5-C7-S8 -63°; Si5-C7-S8-H26 -57°,2.97
5,C1-C2-O3-C4 -180°; C2-O3-C4-Si5 -173°; O3-C4-Si5-C6 -139°; C4-Si5-C7-S8 -59°; Si5-C7-S8-H26 63°,4.55

CCOC[Si@@](C)(CS)[C@H]1C[C@@]1(Cl)Br

conformer,shape,relative energy (kJ/mol)
1,C1-C2-O3-C4 -179°; C2-O3-C4-Si5 180°; O3-C4-Si5-C6 178°; C4-Si5-C7-S8 71°; Si5-C7-S8-H26 -44°,0.00
2,C1-C2-O3-C4 -73°; C2-O3-C4-Si5 -174°; O3-C4-Si5-C6 -59°; C4-Si5-C7-S8 71°; Si5-C7-S8-H26 62°,2.51
3,C1-C2-O3-C4 179°; C2-O3-C4-Si5 178°; O3-C4-Si5-C6 -60°; C4-Si5-C7-S8 -170°; Si5-C7-S8-H26 179°,2.80
4,C1-C2-O3-C4 78°; C2-O3-C4-Si5 -179°; O3-C4-Si5-C6 -70°; C4-Si5-C7-S8 51°; Si5-C7-S8-H26 -65°,4.80
5,C1-C2-O3-C4 -74°; C2-O3-C4-Si5 -178°; O3-C4-Si5-C6 -176°; C4-Si5-C7-S8 -179°; Si5-C7-S8-H26 54°,4.91

CCOCc1c(C(C)=O)ccc(N)c1NO

conformer,shape,relative energy (kJ/mol)
1,C1-C2-O3-C4 179°; C2-O3-C4-C5 175°; O3-C4-C5-C6 -132°; C5-C6-C7-C8 162°; C11-C12-N13-H29 165°; hydrogen bond O16-H···O3 2.02 Å,0.00
2,C1-C2-O3-C4 177°; C2-O3-C4-C5 -70°; O3-C4-C5-C6 126°; C5-C6-C7-C8 158°; C11-C12-N13-H29 -150°; hydrogen bond N13-H···O16 2.02 Å; hydrogen bond N15-H···O3 1.95 Å,8.16
3,C1-C2-O3-C4 -96°; C2-O3-C4-C5 78°; O3-C4-C5-C6 -113°; C5-C6-C7-C8 160°; C11-C12-N13-H29 142°; hydrogen bond O16-H···O3 2.03 Å,10.94
4,C1-C2-O3-C4 -176°; C2-O3-C4-C5 70°; O3-C4-C5-C6 43°; C5-C6-C7-C8 45°; C11-C12-N13-H29 12°; hydrogen bond N13-H···O16 2.17 Å,12.78
5,C1-C2-O3-C4 82°; C2-O3-C4-C5 -80°; O3-C4-C5-C6 129°; C5-C6-C7-C8 148°; C11-C12-N13-H29 -8°; hydrogen bond O16-H···O3 1.88 Å,18.26

CCOCc1c([C@@H](CC#N)c2ccncc2)nnnc1N(C)C

conformer,shape,relative energy (kJ/mol)
1,C1-C2-O3-C4 75°; C2-O3-C4-C5 172°; O3-C4-C5-C6 -80°; C5-C6-C7-C8 154°; C6-C7-C8-C9 -171°,0.00
2,C1-C2-O3-C4 -74°; C2-O3-C4-C5 -174°; O3-C4-C5-C6 79°; C5-C6-C7-C8 122°; C6-C7-C8-C9 -66°,1.75
3,C1-C2-O3-C4 178°; C2-O3-C4-C5 178°; O3-C4-C5-C6 -42°; C5-C6-C7-C8 -172°; C6-C7-C8-C9 66°,5.03
4,C1-C2-O3-C4 -180°; C2-O3-C4-C5 -176°; O3-C4-C5-C6 -94°; C5-C6-C7-C8 -96°; C6-C7-C8-C9 62°,7.15
5,C1-C2-O3-C4 -179°; C2-O3-C4-C5 67°; O3-C4-C5-C6 -142°; C5-C6-C7-C8 165°; C6-C7-C8-C9 -67°,11.50

CCOCc1c[nH]c(Oc2c[nH]c(C)n2)c1C(F)F

conformer,shape,relative energy (kJ/mol)
1,C1-C2-O3-C4 177°; C2-O3-C4-C5 -65°; O3-C4-C5-C6 131°; N7-C8-O9-C10 34°; C8-O9-C10-C11 145°; hydrogen bond N7-H···N15 2.07 Å,0.00
2,C1-C2-O3-C4 179°; C2-O3-C4-C5 -179°; O3-C4-C5-C6 -2°; N7-C8-O9-C10 35°; C8-O9-C10-C11 144°; hydrogen bond N7-H···N15 2.10 Å,0.16
3,C1-C2-O3-C4 180°; C2-O3-C4-C5 68°; O3-C4-C5-C6 63°; N7-C8-O9-C10 -35°; C8-O9-C10-C11 -144°; hydrogen bond N7-H···N15 2.09 Å,1.05
4,C1-C2-O3-C4 -180°; C2-O3-C4-C5 170°; O3-C4-C5-C6 103°; N7-C8-O9-C10 37°; C8-O9-C10-C11 143°; hydrogen bond N7-H···N15 2.10 Å,4.56
5,C1-C2-O3-C4 69°; C2-O3-C4-C5 168°; O3-C4-C5-C6 -6°; N7-C8-O9-C10 40°; C8-O9-C10-C11 142°; hydrogen bond N7-H···N15 2.13 Å,4.98